**Calculated effects of one substituent (gas phase)**

Length of the C-C bond:

{"substituent": "acetoxy", "molecule": "CC(=O)OCCC(F)F", "length_of_the_c_c_bond_angstrom": 1.510}
{"substituent": "bromo", "molecule": "FC(F)CCBr", "length_of_the_c_c_bond_angstrom": 1.512}
{"substituent": "mercapto", "molecule": "FC(F)CCS", "length_of_the_c_c_bond_angstrom": 1.521}
{"substituent": "H", "molecule": "CCC(F)F", "length_of_the_c_c_bond_angstrom": 1.521}
{"substituent": "aminomethyl", "molecule": "NCCCC(F)F", "length_of_the_c_c_bond_angstrom": 1.526}
{"substituent": "cyano", "molecule": "N#CCCC(F)F", "length_of_the_c_c_bond_angstrom": 1.529}
{"substituent": "4-(trifluoromethyl)phenyl", "molecule": "FC(F)CCc1ccc(C(F)(F)F)cc1", "length_of_the_c_c_bond_angstrom": 1.530}
{"substituent": "phenyl", "molecule": "FC(F)CCc1ccccc1", "length_of_the_c_c_bond_angstrom": 1.530}

Length of the C=O bond:

{"substituent": "cyano", "molecule": "N#Cc1cccc(C(=O)CC(=O)O)c1", "length_of_the_c_o_bond_angstrom": 1.210}
{"substituent": "ethynyl", "molecule": "C#Cc1cccc(C(=O)CC(=O)O)c1", "length_of_the_c_o_bond_angstrom": 1.222}
{"substituent": "carbamoyl", "molecule": "NC(=O)c1cccc(C(=O)CC(=O)O)c1", "length_of_the_c_o_bond_angstrom": 1.223}
{"substituent": "phenyl", "molecule": "O=C(O)CC(=O)c1cccc(-c2ccccc2)c1", "length_of_the_c_o_bond_angstrom": 1.223}
{"substituent": "methyl", "molecule": "Cc1cccc(C(=O)CC(=O)O)c1", "length_of_the_c_o_bond_angstrom": 1.223}
{"substituent": "hydroxy", "molecule": "O=C(O)CC(=O)c1cccc(O)c1", "length_of_the_c_o_bond_angstrom": 1.223}
{"substituent": "amino", "molecule": "Nc1cccc(C(=O)CC(=O)O)c1", "length_of_the_c_o_bond_angstrom": 1.223}
{"substituent": "ethyl", "molecule": "CCc1cccc(C(=O)CC(=O)O)c1", "length_of_the_c_o_bond_angstrom": 1.223}

Length of the N:N bond:

{"substituent": "carboxy", "molecule": "O=C(O)c1ccc(C2CC2)nn1", "length_of_the_n_n_bond_angstrom": 1.326}
{"substituent": "formyl", "molecule": "O=Cc1ccc(C2CC2)nn1", "length_of_the_n_n_bond_angstrom": 1.327}
{"substituent": "carbamoyl", "molecule": "NC(=O)c1ccc(C2CC2)nn1", "length_of_the_n_n_bond_angstrom": 1.328}
{"substituent": "methylsulfonyl", "molecule": "CS(=O)(=O)c1ccc(C2CC2)nn1", "length_of_the_n_n_bond_angstrom": 1.329}
{"substituent": "phenyl", "molecule": "c1ccc(-c2ccc(C3CC3)nn2)cc1", "length_of_the_n_n_bond_angstrom": 1.330}
{"substituent": "mercapto", "molecule": "Sc1ccc(C2CC2)nn1", "length_of_the_n_n_bond_angstrom": 1.334}
{"substituent": "bromo", "molecule": "Brc1ccc(C2CC2)nn1", "length_of_the_n_n_bond_angstrom": 1.336}
{"substituent": "fluoro", "molecule": "Fc1ccc(C2CC2)nn1", "length_of_the_n_n_bond_angstrom": 1.338}